# Bond lengths and angles (computed, isolated molecules, atoms numbered as in the SMILES, hydrogens last)

## Cc1ccc(-c2ccc(CF)o2)cc1

bond: length (Å)
C1-C2: 1.502
C2:C3: 1.394
C3:C4: 1.389
C4:C5: 1.396
C5-C6: 1.456
C6:C7: 1.365
C7:C8: 1.426
C8:C9: 1.358
C9-C10: 1.474
C10-F11: 1.392
C9:O12: 1.363
C5:C13: 1.397
C13:C14: 1.386
C14:C2: 1.396
O12:C6: 1.361
C1-H15: 1.089
C1-H16: 1.091
C1-H17: 1.089
C3-H18: 1.082
C4-H19: 1.080
C7-H20: 1.075
C8-H21: 1.076
C10-H22: 1.089
C10-H23: 1.088
C13-H24: 1.081
C14-H25: 1.082

angle: value (degrees)
C1-C2-C3: 121.0
C1-C2-C14: 121.0
C3-C2-C14: 118.0
C2-C3-C4: 121.3
C3-C4-C5: 120.4
C4-C5-C6: 121.0
C4-C5-C13: 118.6
C6-C5-C13: 120.4
C5-C6-C7: 133.2
C5-C6-O12: 117.0
C7-C6-O12: 109.7
C6-C7-C8: 106.4
C7-C8-C9: 106.4
C8-C9-C10: 133.0

## Cc1ccc(-c2ccc(P(C)C)o2)cc1

bond: length (Å)
C1-C2: 1.502
C2:C3: 1.393
C3:C4: 1.389
C4:C5: 1.396
C5-C6: 1.456
C6:C7: 1.364
C7:C8: 1.426
C8:C9: 1.363
C9-P10: 1.803
P10-C11: 1.839
P10-C12: 1.839
C9:O13: 1.375
C5:C14: 1.398
C14:C15: 1.386
C15:C2: 1.396
O13:C6: 1.361
C1-H16: 1.089
C1-H17: 1.091
C1-H18: 1.088
C3-H19: 1.082
C4-H20: 1.080
C7-H21: 1.075
C8-H22: 1.076
C11-H23: 1.089
C11-H24: 1.090
C11-H25: 1.089
C12-H26: 1.090
C12-H27: 1.089
C12-H28: 1.089
C14-H29: 1.081
C15-H30: 1.082

angle: value (degrees)
C1-C2-C3: 121.1
C1-C2-C15: 120.8
C3-C2-C15: 118.0
C2-C3-C4: 121.3
C3-C4-C5: 120.4
C4-C5-C6: 121.1
C4-C5-C14: 118.6
C6-C5-C14: 120.3
C5-C6-C7: 133.1
C5-C6-O13: 117.1
C7-C6-O13: 109.8
C6-C7-C8: 106.3
C7-C8-C9: 107.1
C8-C9-P10: 130.8

## Cc1ccc(-c2ccc(S(C)(=O)=O)o2)cc1

bond: length (Å)
C1-C2: 1.501
C2:C3: 1.394
C3:C4: 1.388
C4:C5: 1.396
C5-C6: 1.455
C6:C7: 1.367
C7:C8: 1.424
C8:C9: 1.358
C9-S10: 1.742
S10-C11: 1.764
S10=O12: 1.429
S10=O13: 1.431
C9:O14: 1.358
C5:C15: 1.397
C15:C16: 1.386
C16:C2: 1.396
O14:C6: 1.362
C1-H17: 1.091
C1-H18: 1.088
C1-H19: 1.088
C3-H20: 1.082
C4-H21: 1.080
C7-H22: 1.075
C8-H23: 1.075
C11-H24: 1.087
C11-H25: 1.086
C11-H26: 1.088
C15-H27: 1.081
C16-H28: 1.082

angle: value (degrees)
C1-C2-C3: 121.0
C1-C2-C16: 120.8
C3-C2-C16: 118.1
C2-C3-C4: 121.3
C3-C4-C5: 120.2
C4-C5-C6: 120.9
C4-C5-C15: 118.9
C6-C5-C15: 120.2
C5-C6-C7: 133.3
C5-C6-O14: 116.9
C7-C6-O14: 109.8
C6-C7-C8: 106.8
C7-C8-C9: 105.5
C8-C9-S10: 130.6

## Cc1ccc(-c2ccncc2)o1

bond: length (Å)
C1-C2: 1.481
C2:C3: 1.358
C3:C4: 1.429
C4:C5: 1.362
C5-C6: 1.452
C6:C7: 1.395
C7:C8: 1.388
C8:N9: 1.335
N9:C10: 1.337
C10:C11: 1.386
C5:O12: 1.366
O12:C2: 1.361
C11:C6: 1.396
C1-H13: 1.089
C1-H14: 1.089
C1-H15: 1.087
C3-H16: 1.075
C4-H17: 1.076
C7-H18: 1.079
C8-H19: 1.082
C10-H20: 1.082
C11-H21: 1.081

angle: value (degrees)
C1-C2-C3: 133.7
C1-C2-O12: 116.4
C3-C2-O12: 109.9
C2-C3-C4: 106.5
C3-C4-C5: 106.4
C4-C5-C6: 133.5
C4-C5-O12: 109.6
C6-C5-O12: 116.9
C5-C6-C7: 121.4
C5-C6-C11: 121.3
C7-C6-C11: 117.3
C6-C7-C8: 119.0
C7-C8-N9: 124.2
C8-N9-C10: 116.3

## Cc1ccc(C(=O)OO)o1

bond: length (Å)
C1-C2: 1.480
C2:C3: 1.362
C3:C4: 1.423
C4:C5: 1.360
C5-C6: 1.453
C6=O7: 1.210
C6-O8: 1.346
O8-O9: 1.436
C5:O10: 1.361
O10:C2: 1.357
C1-H11: 1.089
C1-H12: 1.089
C1-H13: 1.086
C3-H14: 1.075
C4-H15: 1.075
O9-H16: 0.981

angle: value (degrees)
C1-C2-C3: 133.4
C1-C2-O10: 116.4
C3-C2-O10: 110.2
C2-C3-C4: 106.6
C3-C4-C5: 105.7
C4-C5-C6: 129.6
C4-C5-O10: 110.8
C6-C5-O10: 119.6
C5-C6-O7: 125.0
C5-C6-O8: 112.3
O7-C6-O8: 122.7
C6-O8-O9: 109.7
C5-O10-C2: 106.7

## Cc1ccc(C(C)(C)C)o1

bond: length (Å)
C1-C2: 1.482
C2:C3: 1.354
C3:C4: 1.436
C4:C5: 1.357
C5-C6: 1.496
C6-C7: 1.532
C6-C8: 1.532
C6-C9: 1.525
C5:O10: 1.369
O10:C2: 1.366
C1-H11: 1.090
C1-H12: 1.087
C1-H13: 1.090
C3-H14: 1.076
C4-H15: 1.075
C7-H16: 1.090
C7-H17: 1.091
C7-H18: 1.089
C8-H19: 1.091
C8-H20: 1.089
C8-H21: 1.090
C9-H22: 1.090
C9-H23: 1.090
C9-H24: 1.090

angle: value (degrees)
C1-C2-C3: 133.7
C1-C2-O10: 116.5
C3-C2-O10: 109.8
C2-C3-C4: 106.5
C3-C4-C5: 106.5
C4-C5-C6: 134.1
C4-C5-O10: 109.6
C6-C5-O10: 116.3
C5-C6-C7: 109.5
C5-C6-C8: 109.6
C5-C6-C9: 109.1
C7-C6-C8: 109.4
C7-C6-C9: 109.6
C8-C6-C9: 109.7